Relaxed molecules: calculated positions (nm); atoms in the order of the SMILES, hydrogens last

atom,x (nm),y (nm),z (nm)
C1,-0.3900,-0.0191,0.0773
S2,-0.2660,0.0096,0.2033
O3,-0.1683,-0.1020,0.1939
C4,-0.1866,0.1573,0.1304
C5,-0.0727,0.2029,0.2218
C6,0.0505,0.1270,0.1705
C7,0.0334,0.1257,0.0182
C8,0.1055,0.0173,-0.0563
C9,0.0789,-0.1170,-0.0275
C10,0.1448,-0.2179,-0.0960
C11,0.2375,-0.1830,-0.1931
N12,0.3078,-0.2894,-0.2658
O13,0.2808,-0.4050,-0.2371
O14,0.3890,-0.2559,-0.3509
C15,0.2660,-0.0511,-0.2241
C16,0.1987,0.0488,-0.1549
C17,-0.1183,0.1229,-0.0019
O18,-0.1753,0.1002,-0.1056
H19,-0.4429,-0.1088,0.1086
H20,-0.3421,-0.0334,-0.0191
H21,-0.4583,0.0656,0.0748
H22,-0.2665,0.2300,0.1161
H23,-0.0931,0.1833,0.3269
H24,-0.0587,0.3105,0.2101
H25,0.1439,0.1738,0.2008
H26,0.0490,0.0249,0.2081
H27,0.0644,0.2229,-0.0218
H28,0.0053,-0.1422,0.0478
H29,0.1255,-0.3220,-0.0756
H30,0.3386,-0.0285,-0.3007
H31,0.2191,0.1525,-0.1781

Bonds of each atom but hydrogen, with their lengths:
C1: S2 0.1791, H19 0.1087, H20 0.1086, H21 0.1088
S2: C1 0.1791, O3 0.1486, C4 0.1828
O3: S2 0.1486
C4: S2 0.1828, C5 0.1530, C17 0.1528, H22 0.1090
C5: C4 0.1530, C6 0.1535, H23 0.1088, H24 0.1091
C6: C5 0.1535, C7 0.1533, H25 0.1088, H26 0.1088
C7: C6 0.1533, C8 0.1500, C17 0.1531, H27 0.1096
C8: C7 0.1500, C9 0.1399, C16 0.1393
C9: C8 0.1399, C10 0.1386, H28 0.1083
C10: C9 0.1386, C11 0.1387, H29 0.1078
C11: C10 0.1387, N12 0.1468, C15 0.1385
N12: C11 0.1468, O13 0.1221, O14 0.1223
O13: N12 0.1221
O14: N12 0.1223
C15: C11 0.1385, C16 0.1389, H30 0.1079
C16: C8 0.1393, C15 0.1389, H31 0.1082
C17: C4 0.1528, C7 0.1531, O18 0.1205
O18: C17 0.1205

Double bonds: S2=O3, N12=O13, C17=O18
Aromatic bonds: C8:C9, C8:C16, C9:C10, C10:C11, C11:C15, C15:C16

SMILES: C[S@@](=O)[C@H]1CC[C@@H](c2ccc([N+](=O)[O-])cc2)C1=O


atom,x (nm),y (nm),z (nm)
C1,0.0757,0.0803,-0.0113
N2,-0.0298,-0.0143,-0.0517
O3,-0.0645,-0.0118,-0.1741
C4,-0.0847,-0.0963,0.0338
Br5,-0.0354,-0.1015,0.2132
H6,0.1014,0.1343,-0.1013
H7,0.1609,0.0255,0.0276
H8,0.0375,0.1472,0.0654
H9,-0.1611,-0.1633,-0.0015

Bonds of each atom but hydrogen, with their lengths:
C1: N2 0.1473, H6 0.1081, H7 0.1085, H8 0.1087
N2: C1 0.1473, O3 0.1272, C4 0.1306
O3: N2 0.1272
C4: N2 0.1306, Br5 0.1861, H9 0.1076
Br5: C4 0.1861

Double bond: N2=C4

SMILES: C/[N+]([O-])=C\Br